Conformers, computed (isolated molecules, atoms numbered as in the SMILES, hydrogens last, machine-learned potential, ±0.4 kJ/mol):

CC(=O)N[C@@H]1C[C@@H]2NCC[C@@H]2C[C@@H]1O:

conformer: shape | relative energy (kJ/mol)
1: C1-C2-N4-C5 178°; C2-N4-C5-C6 -80°; C12-C13-O14-H32 -50°; hydrogen bond O14-H···N8 1.88 Å | 0.00
2: C1-C2-N4-C5 -172°; C2-N4-C5-C6 63°; C12-C13-O14-H32 -158°; N4 on C5 equatorial; N8 on C7 equatorial; C10 on C11 axial; O14 on C13 axial; hydrogen bond O14-H···O3 1.76 Å | 5.38
3: C1-C2-N4-C5 171°; C2-N4-C5-C6 -155°; C12-C13-O14-H32 175°; N4 on C5 equatorial; N8 on C7 equatorial; C10 on C11 axial; O14 on C13 axial | 6.08
4: C1-C2-N4-C5 178°; C2-N4-C5-C6 -76°; C12-C13-O14-H32 -39° | 8.15
5: C1-C2-N4-C5 177°; C2-N4-C5-C6 -78°; C12-C13-O14-H32 -51°; N4 on C5 equatorial; N8 on C7 equatorial; C10 on C11 axial; O14 on C13 axial | 10.67

CC(=O)N[C@@H]1C[C@@H]2NCC[C@@H]2C[C@H]1O:

1: C1-C2-N4-C5 176°; C2-N4-C5-C6 -171°; C12-C13-O14-H32 175°; hydrogen bond O14-H···O3 1.93 Å | 0.00
2: C1-C2-N4-C5 177°; C2-N4-C5-C6 -172°; C12-C13-O14-H32 175°; hydrogen bond O14-H···O3 1.91 Å | 2.44
3: C1-C2-N4-C5 176°; C2-N4-C5-C6 -172°; C12-C13-O14-H32 177°; hydrogen bond O14-H···O3 1.96 Å | 6.38
4: C1-C2-N4-C5 -171°; C2-N4-C5-C6 -76°; C12-C13-O14-H32 -60° | 19.60

CC(=O)N[C@@H]1C[C@@H]2NCC[C@H]2C[C@H]1O:

1: C1-C2-N4-C5 175°; C2-N4-C5-C6 -152°; C12-C13-O14-H32 122°; N4 on C5 equatorial; N8 on C7 equatorial; C10 on C11 equatorial; O14 on C13 equatorial; hydrogen bond O14-H···O3 1.89 Å | 0.00
2: C1-C2-N4-C5 -171°; C2-N4-C5-C6 -77°; C12-C13-O14-H32 60°; N4 on C5 equatorial; N8 on C7 equatorial; C10 on C11 equatorial; O14 on C13 equatorial | 8.90
3: C1-C2-N4-C5 -173°; C2-N4-C5-C6 59°; C12-C13-O14-H32 -175°; N4 on C5 equatorial; N8 on C7 equatorial; C10 on C11 equatorial; O14 on C13 equatorial | 11.41
4: C1-C2-N4-C5 -172°; C2-N4-C5-C6 -73°; C12-C13-O14-H32 -55°; N4 on C5 equatorial; N8 on C7 equatorial; C10 on C11 equatorial; O14 on C13 equatorial | 13.08
5: C1-C2-N4-C5 -4°; C2-N4-C5-C6 -123°; C12-C13-O14-H32 -178°; N4 on C5 equatorial; N8 on C7 equatorial; C10 on C11 equatorial; O14 on C13 equatorial | 16.54

C[Si](C)(C)COC(=N)CC=O:

1: C1-Si2-C5-O6 60°; Si2-C5-O6-C7 179°; C5-O6-C7-N8 1°; O6-C7-C9-C10 67°; C7-C9-C10-O11 130° | 0.00
2: C1-Si2-C5-O6 -179°; Si2-C5-O6-C7 -179°; C5-O6-C7-N8 0°; O6-C7-C9-C10 -180°; C7-C9-C10-O11 0°; hydrogen bond N8-H···O11 2.08 Å | 0.50
3: C1-Si2-C5-O6 173°; Si2-C5-O6-C7 90°; C5-O6-C7-N8 5°; O6-C7-C9-C10 76°; C7-C9-C10-O11 5° | 1.05
4: C1-Si2-C5-O6 62°; Si2-C5-O6-C7 180°; C5-O6-C7-N8 0°; O6-C7-C9-C10 57°; C7-C9-C10-O11 -137° | 1.69
5: C1-Si2-C5-O6 55°; Si2-C5-O6-C7 -95°; C5-O6-C7-N8 0°; O6-C7-C9-C10 -177°; C7-C9-C10-O11 -3°; hydrogen bond N8-H···O11 2.08 Å | 2.53

CP(C)/C=C/C=C/C=C/CO:

1: C1-P2-C4-C5 -128°; C4-C5-C6-C7 -180°; C6-C7-C8-C9 -179°; C8-C9-C10-O11 121°; C9-C10-O11-H26 -54° | 0.00
2: C1-P2-C4-C5 130°; C4-C5-C6-C7 -180°; C6-C7-C8-C9 -180°; C8-C9-C10-O11 6°; C9-C10-O11-H26 62° | 1.64
3: C1-P2-C4-C5 129°; C4-C5-C6-C7 180°; C6-C7-C8-C9 -180°; C8-C9-C10-O11 126°; C9-C10-O11-H26 170° | 5.01
4: C1-P2-C4-C5 -133°; C4-C5-C6-C7 180°; C6-C7-C8-C9 180°; C8-C9-C10-O11 114°; C9-C10-O11-H26 62° | 5.98
5: C1-P2-C4-C5 51°; C4-C5-C6-C7 -180°; C6-C7-C8-C9 180°; C8-C9-C10-O11 -120°; C9-C10-O11-H26 56° | 11.80

CP(C)/C=C/C=C/C=C\CO:

1: C1-P2-C4-C5 -130°; C4-C5-C6-C7 -180°; C6-C7-C8-C9 -179°; C8-C9-C10-O11 -122°; C9-C10-O11-H26 55° | 0.00
2: C1-P2-C4-C5 -131°; C4-C5-C6-C7 179°; C6-C7-C8-C9 178°; C8-C9-C10-O11 58°; C9-C10-O11-H26 46° | 4.03
3: C1-P2-C4-C5 -131°; C4-C5-C6-C7 180°; C6-C7-C8-C9 178°; C8-C9-C10-O11 144°; C9-C10-O11-H26 174° | 4.45
4: C1-P2-C4-C5 -128°; C4-C5-C6-C7 -180°; C6-C7-C8-C9 179°; C8-C9-C10-O11 132°; C9-C10-O11-H26 174° | 4.49
5: C1-P2-C4-C5 -130°; C4-C5-C6-C7 180°; C6-C7-C8-C9 -180°; C8-C9-C10-O11 1°; C9-C10-O11-H26 180° | 7.81